Calculated tautomers (isolated molecules, 298.15 K, from a machine-learned potential, ±0.4 kcal/mol):

| tautomer A | tautomer B | ΔH (A to B) (kcal/mol) | ΔG (A to B) (kcal/mol) | B at equilibrium (%) |
| --- | --- | --- | --- | --- |
| CC#CCC(N=O)C1CCC1 | CC#CCC(=NO)C1CCC1 | -16.6 | -16.2 | >99 |
| CC#CCCN=O | CC#CCC=NO | -14.7 | -14.5 | >99 |